A molecule relaxed and distorted: calculated positions (pm); atoms in the order of the SMILES, hydrogens last

## N[C@H](C(=O)NCCC(=O)O)c1ccco1

Relaxed:
{"atoms": ["N", "C", "C", "O", "N", "C", "C", "C", "O", "O", "C", "C", "C", "C", "O", "H", "H", "H", "H", "H", "H", "H", "H", "H", "H", "H", "H"],
 "positions": [[-274.5, 170.6, -31.3], [-130.0, 169.8, -14.9], [-58.5, 95.1, -129.6], [-116.0, 70.6, -234.3], [71.6, 65.4, -107.6], [145.9, -14.6, -202.5], [117.5, -163.0, -185.5], [159.8, -212.2, -50.1], [214.6, -146.2, 34.5], [129.6, -342.1, -32.0], [-91.2, 115.3, 117.7], [-17.2, 162.7, 221.0], [-11.8, 57.7, 318.5], [-82.8, -45.1, 266.6], [-131.7, -12.4, 143.8], [-310.8, 80.6, -2.1], [-293.8, 176.6, -130.6], [-93.5, 272.8, -18.9], [106.2, 69.3, -13.1], [117.0, 16.5, -302.5], [251.8, 5.5, -188.3], [10.9, -182.8, -198.0], [169.6, -222.1, -261.0], [160.3, -365.1, 56.7], [26.7, 260.7, 227.3], [37.8, 59.3, 413.9], [-107.6, -143.2, 302.2]]}

90 zJ higher:
{"atoms": ["N", "C", "C", "O", "N", "C", "C", "C", "O", "O", "C", "C", "C", "C", "O", "H", "H", "H", "H", "H", "H", "H", "H", "H", "H", "H", "H"],
 "positions": [[-275.3, 168.4, -30.0], [-132.8, 172.3, -14.9], [-61.7, 96.1, -130.7], [-113.1, 70.4, -232.7], [74.5, 64.8, -110.1], [146.9, -14.2, -204.0], [115.7, -162.9, -188.2], [159.6, -212.4, -49.6], [216.0, -143.1, 35.0], [129.0, -339.9, -33.1], [-94.2, 117.6, 119.3], [-18.0, 165.8, 220.1], [-12.0, 59.4, 318.7], [-81.0, -45.7, 265.1], [-131.6, -13.0, 142.3], [-311.6, 78.7, -2.0], [-295.6, 180.9, -129.9], [-94.4, 271.7, -18.6], [107.5, 69.1, -10.1], [116.8, 13.8, -301.1], [247.9, 4.7, -192.7], [15.2, -182.2, -196.2], [171.1, -224.0, -260.5], [160.9, -366.9, 54.6], [25.6, 259.0, 226.2], [38.6, 58.5, 412.1], [-110.1, -142.6, 297.0]]}